Computed length of the C-C bond by substituent (isolated molecules)

| substituent | molecule | length of the C-C bond (Å) |
| --- | --- | --- |
| nitro | CC(C)(C)c1cccc(C(=O)NC[N+](=O)[O-])c1 | 1.488 |
| cyano | CC(C)(C)c1cccc(C(=O)NCC#N)c1 | 1.492 |
| bromo | CC(C)(C)c1cccc(C(=O)NCBr)c1 | 1.492 |
| chloro | CC(C)(C)c1cccc(C(=O)NCCl)c1 | 1.492 |
| hydroxy | CC(C)(C)c1cccc(C(=O)NCO)c1 | 1.492 |
| methylsulfonyl | CC(C)(C)c1cccc(C(=O)NCS(C)(=O)=O)c1 | 1.493 |
| carbamoyl | CC(C)(C)c1cccc(C(=O)NCC(N)=O)c1 | 1.493 |
| mercapto | CC(C)(C)c1cccc(C(=O)NCS)c1 | 1.493 |
| fluoro | CC(C)(C)c1cccc(C(=O)NCF)c1 | 1.494 |
| acetamido | CC(=O)NCNC(=O)c1cccc(C(C)(C)C)c1 | 1.494 |
| hydroxymethyl | CC(C)(C)c1cccc(C(=O)NCCO)c1 | 1.494 |
| trifluoromethyl | CC(C)(C)c1cccc(C(=O)NCC(F)(F)F)c1 | 1.494 |
| acetoxy | CC(=O)OCNC(=O)c1cccc(C(C)(C)C)c1 | 1.495 |
| formyl | CC(C)(C)c1cccc(C(=O)NCC=O)c1 | 1.495 |
| ethynyl | C#CCNC(=O)c1cccc(C(C)(C)C)c1 | 1.495 |
| carboxy | CC(C)(C)c1cccc(C(=O)NCC(=O)O)c1 | 1.495 |
| methoxycarbonyl | COC(=O)CNC(=O)c1cccc(C(C)(C)C)c1 | 1.496 |
| amino | CC(C)(C)c1cccc(C(=O)NCN)c1 | 1.496 |
| acetyl | CC(=O)CNC(=O)c1cccc(C(C)(C)C)c1 | 1.496 |
| methylthio | CSCNC(=O)c1cccc(C(C)(C)C)c1 | 1.496 |
| vinyl | C=CCNC(=O)c1cccc(C(C)(C)C)c1 | 1.496 |
| methoxy | COCNC(=O)c1cccc(C(C)(C)C)c1 | 1.497 |
| methyl | CCNC(=O)c1cccc(C(C)(C)C)c1 | 1.497 |
| H | CNC(=O)c1cccc(C(C)(C)C)c1 | 1.497 |
| ethyl | CCCNC(=O)c1cccc(C(C)(C)C)c1 | 1.498 |
| isopropyl | CC(C)CNC(=O)c1cccc(C(C)(C)C)c1 | 1.498 |
| dimethylamino | CN(C)CNC(=O)c1cccc(C(C)(C)C)c1 | 1.498 |
| aminomethyl | CC(C)(C)c1cccc(C(=O)NCCN)c1 | 1.498 |
| tert-butyl | CC(C)(C)CNC(=O)c1cccc(C(C)(C)C)c1 | 1.498 |
| cyclopropyl | CC(C)(C)c1cccc(C(=O)NCC2CC2)c1 | 1.498 |